## Electron affinities of radicals, computed (gas phase, 298.15 K, from a machine-learned potential, ±2 kJ/mol)

{"radical": "C=CCOC(=O)[N]CO", "anion": "C=CCOC(=O)[N-]CO", "electron_affinity_kj_per_mol": 294}
{"radical": "C=CCOC(=O)NC[O]", "anion": "C=CCOC(=O)NC[O-]", "electron_affinity_kj_per_mol": 241}
{"radical": "[CH2]S(=O)(=O)CNCCl", "anion": "[CH2-]S(=O)(=O)CNCCl", "electron_affinity_kj_per_mol": 245}
{"radical": "CS(=O)(=O)[CH]NCCl", "anion": "CS(=O)(=O)[CH-]NCCl", "electron_affinity_kj_per_mol": 185}
{"radical": "[CH2]C(=O)c1cc(S)[nH]n1", "anion": "[CH2-]C(=O)c1cc(S)[nH]n1", "electron_affinity_kj_per_mol": 189}
{"radical": "CC(=O)c1cc([S])[nH]n1", "anion": "CC(=O)c1cc([S-])[nH]n1", "electron_affinity_kj_per_mol": 275}
{"radical": "O=C([CH]C(F)F)CC(O)[SiH3]", "anion": "O=C([CH-]C(F)F)CC(O)[SiH3]", "electron_affinity_kj_per_mol": 304}
{"radical": "O=C([CH]C(O)[SiH3])CC(F)F", "anion": "O=C([CH-]C(O)[SiH3])CC(F)F", "electron_affinity_kj_per_mol": 250}
{"radical": "[O]C([SiH3])CC(=O)CC(F)F", "anion": "O=C(CC(F)F)CC([O-])[SiH3]", "electron_affinity_kj_per_mol": 261}